## Effects of one substituent, computed (isolated molecules, 298.15 K, from a machine-learned potential, ±0.5 kcal/mol)

### Bond dissociation enthalpy

substituent	molecule	product	bond dissociation enthalpy (kcal/mol)
vinyl	C=CC(C)COC	C=C[CH]C + [CH2]OC	70.9
phenyl	COCC(C)c1ccccc1	[CH2]OC + C[CH]c1ccccc1	73.8
ethynyl	C#CC(C)COC	C#C[CH]C + [CH2]OC	74.9
dimethylamino	COCC(C)N(C)C	[CH2]OC + C[CH]N(C)C	76.9
acetyl	COCC(C)C(C)=O	[CH2]OC + C[CH]C(C)=O	77.6
methoxycarbonyl	COCC(C)C(=O)OC	[CH2]OC + C[CH]C(=O)OC	79.4
mercapto	COCC(C)S	[CH2]OC + C[CH]S	81.3
methoxy	COCC(C)OC	[CH2]OC + C[CH]OC	81.8
nitroamino	COCC(C)N[N+](=O)[O-]	[CH2]OC + C[CH]N[N+](=O)[O-]	82.4
methyl	COCC(C)C	[CH2]OC + C[CH]C	85.3
H	CCCOC	[CH2]C + [CH2]OC	86.1
sulfooxy	COCC(C)OS(=O)(=O)O	[CH2]OC + C[CH]OS(=O)(=O)O	92.3

substituent	molecule	product	bond dissociation enthalpy (kcal/mol)
acetoxy	CC(=O)OCC(N)(O)[SiH3]	CC(=O)OC[C](O)[SiH3] + [NH2]	77.7
hydroxy	NC(O)([SiH3])CO	[NH2] + OC[C](O)[SiH3]	80.6
H	CC(N)(O)[SiH3]	C[C](O)[SiH3] + [NH2]	80.7
methoxy	COCC(N)(O)[SiH3]	COC[C](O)[SiH3] + [NH2]	81.2
4-methylphenyl	Cc1ccc(CC(N)(O)[SiH3])cc1	Cc1ccc(C[C](O)[SiH3])cc1 + [NH2]	81.4
4-chlorophenyl	NC(O)([SiH3])Cc1ccc(Cl)cc1	[NH2] + O[C]([SiH3])Cc1ccc(Cl)cc1	81.6
phenoxy	NC(O)([SiH3])COc1ccccc1	[NH2] + O[C]([SiH3])COc1ccccc1	81.7
4-aminophenyl	Nc1ccc(CC(N)(O)[SiH3])cc1	Nc1ccc(C[C](O)[SiH3])cc1 + [NH2]	81.7
2-furyl	NC(O)([SiH3])Cc1ccco1	[NH2] + O[C]([SiH3])Cc1ccco1	82.0

### Proton affinity

substituent	molecule	product	proton affinity (kcal/mol)
methylsulfonyl	CS(=O)(=O)c1nccc(F)n1	CS(=O)(=O)c1nc(F)cc[nH+]1	206.2
H	Fc1ccncn1	Fc1cc[nH+]cn1	207.5
formyl	O=Cc1nccc(F)n1	O=Cc1nc(F)cc[nH+]1	208.2
vinyl	C=Cc1nccc(F)n1	C=Cc1nc(F)cc[nH+]1	214.3
methylsulfinyl	CS(=O)c1nccc(F)n1	CS(=O)c1nc(F)cc[nH+]1	214.8
methylthio	CSc1nccc(F)n1	CSc1nc(F)cc[nH+]1	215.0
amino	Nc1nccc(F)n1	Nc1nc(F)cc[nH+]1	215.0
phenyl	Fc1ccnc(-c2ccccc2)n1	Fc1cc[nH+]c(-c2ccccc2)n1	216.6
dimethylphosphino	CP(C)c1nccc(F)n1	CP(C)c1nc(F)cc[nH+]1	216.9
tert-butyl	CC(C)(C)c1nccc(F)n1	CC(C)(C)c1nc(F)cc[nH+]1	218.4
2-furyl	Fc1ccnc(-c2ccco2)n1	Fc1cc[nH+]c(-c2ccco2)n1	220.1
dimethylamino	CN(C)c1nccc(F)n1	CN(C)c1nc(F)cc[nH+]1	222.7